## Bonds broken and formed (computed, isolated molecules, 298.15 K, bond dissociation enthalpies in kcal/mol, machine-learned potential, ±0.6 kcal/mol)

CC(C)(C)C(N)C(=O)NC[N+](=O)[O-] + [H][H] → NCC(=O)NC[N+](=O)[O-] + CC(C)C
Broken: C-C in CC(C)(C)C(N)C(=O)NC[N+](=O)[O-] 68.7, H-H in [H][H] 104.1
Formed: C-H in NCC(=O)NC[N+](=O)[O-] 82.3, C-H in CC(C)C 96.8
ΔH = 172.8 - 179.1 = -6.3 kcal/mol

O=[N+]([O-])c1ccc(-c2ccno2)cc1 + Cl → Clc1ccno1 + O=[N+]([O-])c1ccccc1
Broken: C-C in O=[N+]([O-])c1ccc(-c2ccno2)cc1 126.2, Cl-H in Cl 103.0
Formed: C-Cl in Clc1ccno1 99.3, C-H in O=[N+]([O-])c1ccccc1 113.4
ΔH = 229.2 - 212.7 = 16.5 kcal/mol